# Proton affinities (calculated, isolated molecules, 298.15 K, machine-learned potential, ±1.8 kJ/mol)

## CCC(N)CC(F)(F)F

ion formed: atom, proton affinity (kJ/mol)
CCC([NH3+])CC(F)(F)F: N, 905.7

## CCC(N)CCl

CCC([NH3+])CCl: N, 914.0

## CCC(N)CO

CCC([NH3+])CO: N, 937.3

## CCC(N)COC

CCC([NH3+])COC: N, 947.5